**Tautomeric equilibria (computed, gas phase, 298.15 K, ±0.6 kcal/mol)**

tautomer A,tautomer B,ΔH (A to B) (kcal/mol),ΔG (A to B) (kcal/mol),B at equilibrium (%)
Cc1cccc2c1=NC(C=O)C=2,Cc1cccc2cc(C=O)[nH]c12,-34.2,-33.7,>99
Cc1cccc2c1=NC(=CO)C=2,Cc1cccc2cc(C=O)[nH]c12,-23.4,-23.6,>99
Cc1cccc2c1NC(=N)C2,Cc1cccc2cc(N)[nH]c12,-1.2,-1.0,85
Cc1cccc2c1N=C(N)C2,Cc1cccc2cc(N)[nH]c12,1.0,1.1,13
Cc1cccc2c1NC(=O)C2,Cc1cccc2cc(O)[nH]c12,13.2,13.1,<1
Cc1cccc2c1N=C(O)C2,Cc1cccc2cc(O)[nH]c12,2.0,1.8,4
Cc1cccc2c1NC(=S)C2,Cc1cccc2cc(S)[nH]c12,2.4,2.0,3
Cc1cccc2c1N=C(S)C2,Cc1cccc2cc(S)[nH]c12,-4.9,-4.8,>99
N#CC1=CC2=CC=CC(C(N)=O)C2=N1,N#Cc1cc2cccc(C(N)=O)c2[nH]1,-36.8,-36.6,>99
N#Cc1cc2cccc(C(=N)O)c2[nH]1,N#Cc1cc2cccc(C(N)=O)c2[nH]1,-12.6,-13.1,>99
N#CC1=CC2=CC=CC(C(=N)O)C2=N1,N#Cc1cc2cccc(C(N)=O)c2[nH]1,-50.2,-50.2,>99
N#CC1=Cc2cccc(=C(N)O)c2=N1,N#Cc1cc2cccc(C(N)=O)c2[nH]1,-24.1,-24.8,>99
N#Cc1cccc2c1=NC(=C(O)O)C=2,N#Cc1cccc2cc(C(=O)O)[nH]c12,-31.5,-31.9,>99
N#Cc1cccc2c1=NC(C(=O)O)C=2,N#Cc1cccc2cc(C(=O)O)[nH]c12,-35.6,-35.4,>99
NC(=O)C1C=c2cccc(-c3ccccc3)c2=N1,NC(=O)c1cc2cccc(-c3ccccc3)c2[nH]1,-30.3,-30.6,>99
N=C(O)C1C=c2cccc(-c3ccccc3)c2=N1,NC(=O)c1cc2cccc(-c3ccccc3)c2[nH]1,-44.3,-44.8,>99
NC(O)=C1C=c2cccc(-c3ccccc3)c2=N1,NC(=O)c1cc2cccc(-c3ccccc3)c2[nH]1,-25.7,-26.2,>99
N=C(O)c1cc2cccc(-c3ccccc3)c2[nH]1,NC(=O)c1cc2cccc(-c3ccccc3)c2[nH]1,-12.7,-13.3,>99